# Conformers of CNC1(NC)C[C@@H]2[C@H](O1)[C@@H](O)C[C@H]2C, calculated (gas phase, atoms numbered as in the SMILES, hydrogens last, ±0.004 eV)

conformer: shape | energy above the lowest (eV)
1: C1-N2-C3-N4 50°; N2-C3-N4-C5 60°; C8-C10-O11-H28 -66° | 0.000
2: C1-N2-C3-N4 49°; N2-C3-N4-C5 60°; C8-C10-O11-H28 -177° | 0.036
3: C1-N2-C3-N4 -69°; N2-C3-N4-C5 -68°; C8-C10-O11-H28 -68° | 0.043
4: C1-N2-C3-N4 174°; N2-C3-N4-C5 52°; C8-C10-O11-H28 -65° | 0.043
5: C1-N2-C3-N4 178°; N2-C3-N4-C5 -174°; C8-C10-O11-H28 -62° | 0.063